Conformers, calculated (gas phase, atoms numbered as in the SMILES, hydrogens last, ±0.4 kJ/mol):

**O=[N+]([O-])[C@H]1CCC[C@@H](CO)C1**

| conformer | shape | energy above the lowest (kJ/mol) |
| --- | --- | --- |
| 1 | O1-N2-C4-C5 118°; C7-C8-C9-O10 -176°; C8-C9-O10-H22 -179°; N2 on C4 equatorial; C9 on C8 equatorial | 0.00 |
| 2 | O1-N2-C4-C5 -62°; C7-C8-C9-O10 -62°; C8-C9-O10-H22 179°; N2 on C4 equatorial; C9 on C8 equatorial | 0.40 |
| 3 | O1-N2-C4-C5 -59°; C7-C8-C9-O10 -178°; C8-C9-O10-H22 71°; N2 on C4 equatorial; C9 on C8 equatorial | 1.64 |
| 4 | O1-N2-C4-C5 -63°; C7-C8-C9-O10 -64°; C8-C9-O10-H22 75°; N2 on C4 equatorial; C9 on C8 equatorial | 2.23 |
| 5 | O1-N2-C4-C5 122°; C7-C8-C9-O10 -172°; C8-C9-O10-H22 -179° | 22.80 |

**O=[N+]([O-])[C@H]1CCC[C@@H](Cc2ccccc2)C1**

| conformer | shape | energy above the lowest (kJ/mol) |
| --- | --- | --- |
| 1 | O1-N2-C4-C5 -66°; C7-C8-C9-C10 -177°; C8-C9-C10-C11 72°; N2 on C4 equatorial; C9 on C8 equatorial | 0.00 |
| 2 | O1-N2-C4-C5 119°; C7-C8-C9-C10 -63°; C8-C9-C10-C11 104°; N2 on C4 equatorial; C9 on C8 equatorial | 0.29 |
| 3 | O1-N2-C4-C5 -58°; C7-C8-C9-C10 62°; C8-C9-C10-C11 -90°; N2 on C4 equatorial; C9 on C8 equatorial | 2.74 |

**O=[N+]([O-])[C@H]1CCC[C@H](Cl)C1**

| conformer | shape | energy above the lowest (kJ/mol) |
| --- | --- | --- |
| 1 | O1-N2-C4-C5 117°; N2 on C4 equatorial; Cl9 on C8 axial | 0.00 |
| 2 | O1-N2-C4-C5 -55° | 24.46 |
| 3 | O1-N2-C4-C5 112° | 28.48 |

**O=[N+]([O-])[C@H]1CCC[C@H](F)C1**

| conformer | shape | energy above the lowest (kJ/mol) |
| --- | --- | --- |
| 1 | O1-N2-C4-C5 -64°; N2 on C4 equatorial; F9 on C8 axial | 0.00 |
| 2 | O1-N2-C4-C5 -118°; N2 on C4 axial; F9 on C8 equatorial | 4.60 |
| 3 | O1-N2-C4-C5 123° | 21.56 |
| 4 | O1-N2-C4-C5 -68° | 25.59 |
| 5 | O1-N2-C4-C5 -68° | 29.80 |